Bonds broken and formed, computed (gas phase, 298.15 K, bond dissociation enthalpies in kcal/mol, ±0.6 kcal/mol)

CC(C)c1cccnc1C1CC1 + ClCl -> ClC1CC1 + CC(C)c1cccnc1Cl; broken C-C in CC(C)c1cccnc1C1CC1 108.0, Cl-Cl in ClCl 57.8; formed C-Cl in ClC1CC1 91.7, C-Cl in CC(C)c1cccnc1Cl 91.4; ΔH 165.8 - 183.1 = -17.3 kcal/mol